## Computed conformers (gas phase, atoms numbered as in the SMILES, hydrogens last, ±0.004 eV)

### CO[C@@H](O)[C@H](O)CBr

| conformer | shape | ΔE (eV) |
| --- | --- | --- |
| 1 | C1-O2-C3-O4 64°; O2-C3-O4-H13 72°; O2-C3-C5-O6 -65°; C3-C5-O6-H15 61°; C3-C5-C7-Br8 -69°; hydrogen bond O4-H···O6 2.27 Å | 0.000 |
| 2 | C1-O2-C3-O4 64°; O2-C3-O4-H13 73°; O2-C3-C5-O6 -65°; C3-C5-O6-H15 64°; C3-C5-C7-Br8 -171°; hydrogen bond O4-H···O6 2.28 Å | 0.049 |
| 3 | C1-O2-C3-O4 66°; O2-C3-O4-H13 74°; O2-C3-C5-O6 65°; C3-C5-O6-H15 -47°; C3-C5-C7-Br8 -71°; hydrogen bond O6-H···O2 2.27 Å | 0.069 |
| 4 | C1-O2-C3-O4 65°; O2-C3-O4-H13 151°; O2-C3-C5-O6 -168°; C3-C5-O6-H15 -82°; C3-C5-C7-Br8 69°; hydrogen bond O4-H···O6 2.16 Å | 0.078 |
| 5 | C1-O2-C3-O4 64°; O2-C3-O4-H13 163°; O2-C3-C5-O6 -175°; C3-C5-O6-H15 -179°; C3-C5-C7-Br8 179°; hydrogen bond O4-H···O6 2.19 Å | 0.079 |

### CO[C@@H](O)[C@@H](O)CN(C)C

| conformer | shape | ΔE (eV) |
| --- | --- | --- |
| 1 | C1-O2-C3-O4 66°; O2-C3-O4-H15 72°; O2-C3-C5-O6 -178°; C3-C5-O6-H17 31°; C3-C5-C7-N8 -56°; hydrogen bond O4-H···N8 1.88 Å; hydrogen bond O6-H···O4 2.18 Å | 0.000 |
| 2 | C1-O2-C3-O4 65°; O2-C3-O4-H15 153°; O2-C3-C5-O6 59°; C3-C5-O6-H17 -46°; C3-C5-C7-N8 65°; hydrogen bond O4-H···N8 1.89 Å; hydrogen bond O6-H···O2 2.23 Å | 0.047 |
| 3 | C1-O2-C3-O4 -52°; O2-C3-O4-H15 155°; O2-C3-C5-O6 54°; C3-C5-O6-H17 -35°; C3-C5-C7-N8 69°; hydrogen bond O4-H···N8 1.89 Å; hydrogen bond O6-H···O2 2.23 Å | 0.134 |
| 4 | C1-O2-C3-O4 62°; O2-C3-O4-H15 79°; O2-C3-C5-O6 -68°; C3-C5-O6-H17 64°; C3-C5-C7-N8 153°; hydrogen bond O4-H···O6 2.19 Å | 0.138 |
| 5 | C1-O2-C3-O4 -53°; O2-C3-O4-H15 95°; O2-C3-C5-O6 -82°; C3-C5-O6-H17 154°; C3-C5-C7-N8 -169°; hydrogen bond O4-H···O6 2.07 Å; hydrogen bond O6-H···N8 2.11 Å | 0.182 |

### CO[C@@H](O)[C@@H](O)CO

| conformer | shape | ΔE (eV) |
| --- | --- | --- |
| 1 | C1-O2-C3-O4 62°; O2-C3-O4-H13 82°; O2-C3-C5-O6 -78°; C3-C5-O6-H15 94°; C3-C5-C7-O8 -76°; hydrogen bond O4-H···O6 2.10 Å; hydrogen bond O6-H···O8 2.14 Å; hydrogen bond O8-H···O2 1.96 Å | 0.000 |
| 2 | C1-O2-C3-O4 63°; O2-C3-O4-H13 76°; O2-C3-C5-O6 -62°; C3-C5-O6-H15 55°; C3-C5-C7-O8 177° | 0.114 |
| 3 | C1-O2-C3-O4 66°; O2-C3-O4-H13 68°; O2-C3-C5-O6 -179°; C3-C5-O6-H15 47°; C3-C5-C7-O8 -58°; hydrogen bond O4-H···O8 1.93 Å | 0.116 |
| 4 | C1-O2-C3-O4 70°; O2-C3-O4-H13 60°; O2-C3-C5-O6 50°; C3-C5-O6-H15 -41°; C3-C5-C7-O8 -65°; hydrogen bond O6-H···O2 2.12 Å | 0.120 |
| 5 | C1-O2-C3-O4 66°; O2-C3-O4-H13 75°; O2-C3-C5-O6 -61°; C3-C5-O6-H15 55°; C3-C5-C7-O8 60° | 0.162 |